## Reaction thermochemistry (calculated, isolated molecules, 298.15 K, ±0.7 kcal/mol)

reaction                                                                 ΔH (kcal/mol)
C#CCNS(=O)(=O)c1cccc(CN)c1 + ClCl ⇌ C#CCNS(=O)(=O)c1cc(Cl)cc(CN)c1 + Cl  -29.4
C#CCNS(=O)(=O)c1cccc(CN)c1 + ClCl ⇌ C#CC(Cl)NS(=O)(=O)c1cccc(CN)c1 + Cl  -27.8
C#CC1C=CNC=C1 + Cl ⇌ C#CC1C=CNCC1Cl                                      -9.9
C#CC1C=CNC=C1 + [H][H] ⇌ C#CC1C=CNCC1                                    -24.3
O=Cc1cc(C(=O)O)no1 + ClCl ⇌ O=Cc1onc(C(=O)O)c1Cl + Cl                    -21.0
O=Cc1cc(C(=O)O)no1 + O[N+](=O)[O-] ⇌ O=Cc1onc(C(=O)O)c1[N+](=O)[O-] + O  -14.9
C=CCC1(C)OCCO1 + BrBr ⇌ CC1(CC(Br)CBr)OCCO1                              -28.3
C=CCC1(C)OCCO1 + C ⇌ C=C + CCC1(C)OCCO1                                  4.8